Conformers (computed, isolated molecules, atoms numbered as in the SMILES, hydrogens last, ±0.4 kJ/mol)

**C=C[C@H]1C[C@H](N)C(=O)O1**

| conformer | shape | relative energy (kJ/mol) |
| --- | --- | --- |
| 1 | C1-C2-C3-C4 -115°; C4-C5-N6-H17 -61° | 0.0 |
| 2 | C1-C2-C3-C4 122°; C4-C5-N6-H17 -176° | 4.2 |
| 3 | C1-C2-C3-C4 118°; C4-C5-N6-H17 74° | 4.3 |
| 4 | C1-C2-C3-C4 16°; C4-C5-N6-H17 -61° | 5.2 |
| 5 | C1-C2-C3-C4 -114°; C4-C5-N6-H17 -168° | 5.4 |

**C=C[C@H]1C[C@H](OC(C)=O)C(=O)O1**

| conformer | shape | relative energy (kJ/mol) |
| --- | --- | --- |
| 1 | C1-C2-C3-C4 -116°; C4-C5-O6-C7 82°; C5-O6-C7-C8 178° | 0.0 |
| 2 | C1-C2-C3-C4 -114°; C4-C5-O6-C7 -69°; C5-O6-C7-C8 -175° | 2.0 |
| 3 | C1-C2-C3-C4 119°; C4-C5-O6-C7 84°; C5-O6-C7-C8 179° | 2.3 |
| 4 | C1-C2-C3-C4 -116°; C4-C5-O6-C7 -67°; C5-O6-C7-C8 -177° | 3.2 |
| 5 | C1-C2-C3-C4 8°; C4-C5-O6-C7 82°; C5-O6-C7-C8 178° | 3.7 |

**C=C[C@H]1C[C@@H](OC)OC1=O**

| conformer | shape | relative energy (kJ/mol) |
| --- | --- | --- |
| 1 | C1-C2-C3-C4 132°; C4-C5-O6-C7 -180° | 0.0 |
| 2 | C1-C2-C3-C4 -3°; C4-C5-O6-C7 -180° | 2.3 |
| 3 | C1-C2-C3-C4 15°; C4-C5-O6-C7 -176° | 2.4 |
| 4 | C1-C2-C3-C4 121°; C4-C5-O6-C7 -176° | 4.0 |
| 5 | C1-C2-C3-C4 -118°; C4-C5-O6-C7 -176° | 8.2 |

**C=C[C@H]1C[C@H](S(C)(=O)=O)C(=O)O1**

| conformer | shape | relative energy (kJ/mol) |
| --- | --- | --- |
| 1 | C1-C2-C3-C4 120°; C4-C5-S6-C7 -177° | 0.0 |
| 2 | C1-C2-C3-C4 -113°; C4-C5-S6-C7 -179° | 3.5 |
| 3 | C1-C2-C3-C4 21°; C4-C5-S6-C7 -177° | 4.0 |
| 4 | C1-C2-C3-C4 125°; C4-C5-S6-C7 -179° | 8.3 |
| 5 | C1-C2-C3-C4 15°; C4-C5-S6-C7 -178° | 9.0 |